# Conformers (computed, isolated molecules, atoms numbered as in the SMILES, hydrogens last, machine-learned potential, ±0.004 eV)

## CC(=O)NCC(O)O

| conformer | shape | relative energy (eV) |
| --- | --- | --- |
| 1 | C1-C2-N4-C5 -180°; C2-N4-C5-C6 -70°; N4-C5-C6-O7 -46°; C5-C6-O7-H16 171°; C5-C6-O8-H17 -32°; hydrogen bond O8-H···O3 1.82 Å | 0.000 |
| 2 | C1-C2-N4-C5 179°; C2-N4-C5-C6 -69°; N4-C5-C6-O7 -45°; C5-C6-O7-H16 171°; C5-C6-O8-H17 -33°; hydrogen bond O8-H···O3 1.82 Å | 0.001 |
| 3 | C1-C2-N4-C5 -178°; C2-N4-C5-C6 -83°; N4-C5-C6-O7 52°; C5-C6-O7-H16 25°; C5-C6-O8-H17 -170°; hydrogen bond O7-H···O3 1.96 Å | 0.042 |
| 4 | C1-C2-N4-C5 -171°; C2-N4-C5-C6 -138°; N4-C5-C6-O7 -61°; C5-C6-O7-H16 174°; C5-C6-O8-H17 -44° | 0.085 |
| 5 | C1-C2-N4-C5 180°; C2-N4-C5-C6 132°; N4-C5-C6-O7 179°; C5-C6-O7-H16 -57°; C5-C6-O8-H17 -177° | 0.117 |

## CSc1nc(N)co1

| conformer | shape | relative energy (eV) |
| --- | --- | --- |
| 1 | C1-S2-C3-N4 -2°; N4-C5-N6-H12 -26° | 0.000 |
| 2 | C1-S2-C3-N4 -178°; N4-C5-N6-H12 -25° | 0.063 |

## CSc1ccccc1[C@](C)(F)c1cc2ncncc2c(Cl)c1O

| conformer | shape | relative energy (eV) |
| --- | --- | --- |
| 1 | C1-S2-C3-C4 -62°; C7-C8-C9-C10 -7°; C8-C9-C12-C13 -39°; C20-C22-O23-H37 166° | 0.000 |
| 2 | C1-S2-C3-C4 -75°; C7-C8-C9-C10 -7°; C8-C9-C12-C13 123°; C20-C22-O23-H37 -2° | 0.036 |
| 3 | C1-S2-C3-C4 87°; C7-C8-C9-C10 -6°; C8-C9-C12-C13 125°; C20-C22-O23-H37 -2° | 0.056 |
| 4 | C1-S2-C3-C4 -54°; C7-C8-C9-C10 -10°; C8-C9-C12-C13 -23°; C20-C22-O23-H37 2° | 0.093 |
| 5 | C1-S2-C3-C4 -66°; C7-C8-C9-C10 103°; C8-C9-C12-C13 51°; C20-C22-O23-H37 0° | 0.117 |

## Cc1ccc(COC(=N)Cc2ccncc2)cc1

| conformer | shape | relative energy (eV) |
| --- | --- | --- |
| 1 | C4-C5-C6-O7 -67°; C5-C6-O7-C8 -76°; C6-O7-C8-N9 -23°; O7-C8-C10-C11 -70°; C8-C10-C11-C12 -64° | 0.000 |
| 2 | C4-C5-C6-O7 -68°; C5-C6-O7-C8 -78°; C6-O7-C8-N9 -14°; O7-C8-C10-C11 -68°; C8-C10-C11-C12 -39° | 0.004 |
| 3 | C4-C5-C6-O7 -83°; C5-C6-O7-C8 -86°; C6-O7-C8-N9 -4°; O7-C8-C10-C11 176°; C8-C10-C11-C12 -95° | 0.018 |
| 4 | C4-C5-C6-O7 88°; C5-C6-O7-C8 179°; C6-O7-C8-N9 0°; O7-C8-C10-C11 174°; C8-C10-C11-C12 -83° | 0.028 |
| 5 | C4-C5-C6-O7 131°; C5-C6-O7-C8 168°; C6-O7-C8-N9 5°; O7-C8-C10-C11 62°; C8-C10-C11-C12 95° | 0.045 |